Electron affinities of radicals, computed (gas phase, 298.15 K, machine-learned potential, ±1.9 kJ/mol)

radical	anion	electron affinity (kJ/mol)
[CH2]C(=O)NC1CCS1	[CH2-]C(=O)NC1CCS1	183.7
CC(=O)[N]C1CCS1	CC(=O)[N-]C1CCS1	283.2